**Bond dissociation enthalpies, computed (isolated molecules, 298.15 K, some bonds left out, ±2 kJ/mol)**

O=S(=O)(Nc1ccccc1)C1SCCCCc2[nH]cnc21

bond,radicals formed,bond dissociation enthalpy (kJ/mol)
C-H,O=S(=O)(Nc1ccccc1)C1SCCCCc2[nH][c]nc21 + hydrogen atom ([H]),490
C-H,O=S(=O)(Nc1[c]cccc1)C1SCCCCc2[nH]cnc21 + hydrogen atom ([H]),477
C-H,O=S(=O)(Nc1cc[c]cc1)C1SCCCCc2[nH]cnc21 + hydrogen atom ([H]),473
C-H,O=S(=O)(Nc1c[c]ccc1)C1SCCCCc2[nH]cnc21 + hydrogen atom ([H]),471
C-N,[NH]S(=O)(=O)C1SCCCCc2[nH]cnc21 + phenyl radical ([c]1ccccc1),444
C-H,O=S(=O)(Nc1ccccc1)C1SCC[CH]Cc2[nH]cnc21 + hydrogen atom ([H]),408
C-H,O=S(=O)(Nc1ccccc1)C1SC[CH]CCc2[nH]cnc21 + hydrogen atom ([H]),408
N-H,O=S(=O)([N]c1ccccc1)C1SCCCCc2[nH]cnc21 + hydrogen atom ([H]),405
C-H,O=S(=O)(Nc1ccccc1)C1S[CH]CCCc2[nH]cnc21 + hydrogen atom ([H]),397
N-H,O=S(=O)(Nc1ccccc1)C1SCCCCC2=C1N=C[N]2 + hydrogen atom ([H]),390
C-H,O=S(=O)(Nc1ccccc1)C1SCCC[CH]c2[nH]cnc21 + hydrogen atom ([H]),377
C-H,O=S(=O)(Nc1ccccc1)[C]1SCCCCc2[nH]cnc21 + hydrogen atom ([H]),362
N-S,O=[S](=O)C1SCCCCc2[nH]cnc21 + [NH]c1ccccc1,262
C-S,O=[S](=O)Nc1ccccc1 + [CH]1SCCCCc2[nH]cnc21,259

CP(C)c1cnco1

bond,radicals formed,bond dissociation enthalpy (kJ/mol)
C-H,CP(C)c1[c]nco1 + hydrogen atom ([H]),498
C-H,CP(C)c1cn[c]o1 + hydrogen atom ([H]),493
C-H,[CH2]P(C)c1cnco1 + hydrogen atom ([H]),413
C-P,C[P]C + [c]1cnco1,405
C-P,methyl radical ([CH3]) + C[P]c1cnco1,295

O=C(O)N(O)c1cccs1

bond,radicals formed,bond dissociation enthalpy (kJ/mol)
C-H,O=C(O)N(O)c1[c]ccs1 + hydrogen atom ([H]),490
C-H,O=C(O)N(O)c1cc[c]s1 + hydrogen atom ([H]),489
C-H,O=C(O)N(O)c1c[c]cs1 + hydrogen atom ([H]),484
C-O,O=[C]N(O)c1cccs1 + hydroxyl radical ([OH]),452
C-N,O=C(O)[N]O + [c]1cccs1,355
O-H,[O]N(C(=O)O)c1cccs1 + hydrogen atom ([H]),297
C-N,O=[C]O + O[N]c1cccs1,260
N-O,O=C(O)[N]c1cccs1 + hydroxyl radical ([OH]),171